Conformers, calculated (gas phase, atoms numbered as in the SMILES, hydrogens last, ±0.1 kcal/mol)

COC(=O)C/C=N\CCl

conformer: shape, energy above the lowest (kcal/mol)
- 1: C1-O2-C3-O4 1°; O2-C3-C5-C6 -154°; C3-C5-C6-N7 155°; C6-N7-C8-Cl9 67°, 0.00
- 2: C1-O2-C3-O4 1°; O2-C3-C5-C6 -170°; C3-C5-C6-N7 159°; C6-N7-C8-Cl9 66°, 0.05
- 3: C1-O2-C3-O4 0°; O2-C3-C5-C6 180°; C3-C5-C6-N7 -157°; C6-N7-C8-Cl9 -67°, 0.11
- 4: C1-O2-C3-O4 1°; O2-C3-C5-C6 91°; C3-C5-C6-N7 93°; C6-N7-C8-Cl9 81°, 0.47
- 5: C1-O2-C3-O4 -1°; O2-C3-C5-C6 -92°; C3-C5-C6-N7 115°; C6-N7-C8-Cl9 76°, 0.68

COC(=O)C/C=N\CF

- 1: C1-O2-C3-O4 0°; O2-C3-C5-C6 178°; C3-C5-C6-N7 179°; C6-N7-C8-F9 0°, 0.00
- 2: C1-O2-C3-O4 0°; O2-C3-C5-C6 54°; C3-C5-C6-N7 174°; C6-N7-C8-F9 4°, 1.26
- 3: C1-O2-C3-O4 1°; O2-C3-C5-C6 87°; C3-C5-C6-N7 79°; C6-N7-C8-F9 162°, 1.73
- 4: C1-O2-C3-O4 1°; O2-C3-C5-C6 88°; C3-C5-C6-N7 85°; C6-N7-C8-F9 171°, 1.75

COC(=O)C/C=N/CNC(C)=O

- 1: C1-O2-C3-O4 0°; O2-C3-C5-C6 -178°; C3-C5-C6-N7 125°; C6-N7-C8-N9 -114°; N7-C8-N9-C10 77°, 0.00
- 2: C1-O2-C3-O4 4°; O2-C3-C5-C6 66°; C3-C5-C6-N7 116°; C6-N7-C8-N9 109°; N7-C8-N9-C10 -75°, 0.38
- 3: C1-O2-C3-O4 -1°; O2-C3-C5-C6 26°; C3-C5-C6-N7 117°; C6-N7-C8-N9 -113°; N7-C8-N9-C10 78°, 0.69
- 4: C1-O2-C3-O4 0°; O2-C3-C5-C6 173°; C3-C5-C6-N7 -129°; C6-N7-C8-N9 -136°; N7-C8-N9-C10 -180°, 1.70
- 5: C1-O2-C3-O4 0°; O2-C3-C5-C6 177°; C3-C5-C6-N7 -126°; C6-N7-C8-N9 137°; N7-C8-N9-C10 -172°, 1.76